Bond strengths, calculated (isolated molecules, 298.15 K, some bonds left out, from a machine-learned potential, ±0.5 kcal/mol)

O=C(O)C=[O+][O-]

{"bond": "C-O", "radicals_formed": "O=[C]C=[O+][O-] + hydroxyl radical, [OH]", "bond_dissociation_enthalpy_kcal_per_mol": 92.8}
{"bond": "O-H", "radicals_formed": "[O]C(=O)C=[O+][O-] + hydrogen atom, [H]", "bond_dissociation_enthalpy_kcal_per_mol": 109.2}

CS(=O)(=O)C1CN=NN1

{"bond": "C-S", "radicals_formed": "C[S](=O)=O + [CH]1CN=NN1", "bond_dissociation_enthalpy_kcal_per_mol": 62.5}
{"bond": "C-S", "radicals_formed": "methyl radical, [CH3] + O=[S](=O)C1CN=NN1", "bond_dissociation_enthalpy_kcal_per_mol": 70.1}
{"bond": "C-H", "radicals_formed": "CS(=O)(=O)C1[CH]N=NN1 + hydrogen atom, [H]", "bond_dissociation_enthalpy_kcal_per_mol": 82.6}
{"bond": "C-H", "radicals_formed": "CS(=O)(=O)[C]1CN=NN1 + hydrogen atom, [H]", "bond_dissociation_enthalpy_kcal_per_mol": 90.7}
{"bond": "N-H", "radicals_formed": "CS(=O)(=O)C1CN=N[N]1 + hydrogen atom, [H]", "bond_dissociation_enthalpy_kcal_per_mol": 95.2}
{"bond": "C-H", "radicals_formed": "[CH2]S(=O)(=O)C1CN=NN1 + hydrogen atom, [H]", "bond_dissociation_enthalpy_kcal_per_mol": 104.7}

FC(F)(F)C=CCCl

{"bond": "C-Cl", "radicals_formed": "[CH2]C=CC(F)(F)F + chlorine atom, [Cl]", "bond_dissociation_enthalpy_kcal_per_mol": 69.1}
{"bond": "C-H", "radicals_formed": "FC(F)(F)C=C[CH]Cl + hydrogen atom, [H]", "bond_dissociation_enthalpy_kcal_per_mol": 84.0}
{"bond": "C-C", "radicals_formed": "[CH]=CC(F)(F)F + [CH2]Cl", "bond_dissociation_enthalpy_kcal_per_mol": 100.5}
{"bond": "C-C", "radicals_formed": "F[C](F)F + [CH]=CCCl", "bond_dissociation_enthalpy_kcal_per_mol": 109.5}
{"bond": "C-H", "radicals_formed": "FC(F)(F)C=[C]CCl + hydrogen atom, [H]", "bond_dissociation_enthalpy_kcal_per_mol": 109.8}
{"bond": "C-H", "radicals_formed": "FC(F)(F)[C]=CCCl + hydrogen atom, [H]", "bond_dissociation_enthalpy_kcal_per_mol": 114.6}
{"bond": "C-F", "radicals_formed": "fluorine atom, [F] + F[C](F)C=CCCl", "bond_dissociation_enthalpy_kcal_per_mol": 115.3}

CC(C)(CC=O)[N+](=O)[O-]

{"bond": "C-N", "radicals_formed": "C[C](C)CC=O + O=[N+][O-]", "bond_dissociation_enthalpy_kcal_per_mol": 60.3}
{"bond": "C-C", "radicals_formed": "C[C](C)[N+](=O)[O-] + [CH2]C=O", "bond_dissociation_enthalpy_kcal_per_mol": 75.5}
{"bond": "C-C", "radicals_formed": "[CH2]C(C)(C)[N+](=O)[O-] + formyl radical, [CH]=O", "bond_dissociation_enthalpy_kcal_per_mol": 83.4}
{"bond": "C-C", "radicals_formed": "methyl radical, [CH3] + C[C](CC=O)[N+](=O)[O-]", "bond_dissociation_enthalpy_kcal_per_mol": 84.7}
{"bond": "C-H", "radicals_formed": "CC(C)(C[C]=O)[N+](=O)[O-] + hydrogen atom, [H]", "bond_dissociation_enthalpy_kcal_per_mol": 89.9}
{"bond": "C-H", "radicals_formed": "CC(C)([CH]C=O)[N+](=O)[O-] + hydrogen atom, [H]", "bond_dissociation_enthalpy_kcal_per_mol": 93.1}
{"bond": "C-H", "radicals_formed": "[CH2]C(C)(CC=O)[N+](=O)[O-] + hydrogen atom, [H]", "bond_dissociation_enthalpy_kcal_per_mol": 103.0}

CSCC(=O)Cl

{"bond": "C-S", "radicals_formed": "C[S] + [CH2]C(=O)Cl", "bond_dissociation_enthalpy_kcal_per_mol": 67.3}
{"bond": "C-S", "radicals_formed": "methyl radical, [CH3] + O=C(Cl)C[S]", "bond_dissociation_enthalpy_kcal_per_mol": 75.6}
{"bond": "C-C", "radicals_formed": "[CH2]SC + O=[C]Cl", "bond_dissociation_enthalpy_kcal_per_mol": 77.8}
{"bond": "C-H", "radicals_formed": "CS[CH]C(=O)Cl + hydrogen atom, [H]", "bond_dissociation_enthalpy_kcal_per_mol": 83.3}
{"bond": "C-Cl", "radicals_formed": "CSC[C]=O + chlorine atom, [Cl]", "bond_dissociation_enthalpy_kcal_per_mol": 83.4}
{"bond": "C-H", "radicals_formed": "[CH2]SCC(=O)Cl + hydrogen atom, [H]", "bond_dissociation_enthalpy_kcal_per_mol": 95.1}

Cc1cccc(C=O)c1

{"bond": "C-H", "radicals_formed": "[CH2]c1cccc(C=O)c1 + hydrogen atom, [H]", "bond_dissociation_enthalpy_kcal_per_mol": 89.8}
{"bond": "C-H", "radicals_formed": "Cc1cccc([C]=O)c1 + hydrogen atom, [H]", "bond_dissociation_enthalpy_kcal_per_mol": 90.8}
{"bond": "C-C", "radicals_formed": "Cc1c[c]ccc1 + formyl radical, [CH]=O", "bond_dissociation_enthalpy_kcal_per_mol": 99.0}
{"bond": "C-C", "radicals_formed": "methyl radical, [CH3] + O=Cc1c[c]ccc1", "bond_dissociation_enthalpy_kcal_per_mol": 103.5}
{"bond": "C-H", "radicals_formed": "Cc1[c]ccc(C=O)c1 + hydrogen atom, [H]", "bond_dissociation_enthalpy_kcal_per_mol": 112.7}
{"bond": "C-H", "radicals_formed": "Cc1c[c]cc(C=O)c1 + hydrogen atom, [H]", "bond_dissociation_enthalpy_kcal_per_mol": 112.7}
{"bond": "C-H", "radicals_formed": "Cc1[c]c(C=O)ccc1 + hydrogen atom, [H]", "bond_dissociation_enthalpy_kcal_per_mol": 113.2}
{"bond": "C-H", "radicals_formed": "Cc1cc[c]c(C=O)c1 + hydrogen atom, [H]", "bond_dissociation_enthalpy_kcal_per_mol": 113.5}

Cc1cc(CN)n[nH]1

{"bond": "C-N", "radicals_formed": "[CH2]c1cc(C)[nH]n1 + amino radical, [NH2]", "bond_dissociation_enthalpy_kcal_per_mol": 75.1}
{"bond": "C-H", "radicals_formed": "Cc1cc([CH]N)n[nH]1 + hydrogen atom, [H]", "bond_dissociation_enthalpy_kcal_per_mol": 81.1}
{"bond": "C-H", "radicals_formed": "[CH2]c1cc(CN)n[nH]1 + hydrogen atom, [H]", "bond_dissociation_enthalpy_kcal_per_mol": 89.6}
{"bond": "N-H", "radicals_formed": "Cc1cc(C[NH])n[nH]1 + hydrogen atom, [H]", "bond_dissociation_enthalpy_kcal_per_mol": 100.1}
{"bond": "C-C", "radicals_formed": "Cc1c[c]n[nH]1 + [CH2]N", "bond_dissociation_enthalpy_kcal_per_mol": 100.8}
{"bond": "N-H", "radicals_formed": "CC1=CC(CN)=N[N]1 + hydrogen atom, [H]", "bond_dissociation_enthalpy_kcal_per_mol": 102.4}
{"bond": "C-C", "radicals_formed": "methyl radical, [CH3] + NCc1c[c][nH]n1", "bond_dissociation_enthalpy_kcal_per_mol": 110.6}
{"bond": "C-H", "radicals_formed": "Cc1[c]c(CN)n[nH]1 + hydrogen atom, [H]", "bond_dissociation_enthalpy_kcal_per_mol": 120.2}

N#Cc1nccc(F)n1

{"bond": "C-H", "radicals_formed": "N#Cc1n[c]cc(F)n1 + hydrogen atom, [H]", "bond_dissociation_enthalpy_kcal_per_mol": 109.5}
{"bond": "C-H", "radicals_formed": "N#Cc1nc[c]c(F)n1 + hydrogen atom, [H]", "bond_dissociation_enthalpy_kcal_per_mol": 117.1}
{"bond": "C-C", "radicals_formed": "[C]#N + Fc1ccn[c]n1", "bond_dissociation_enthalpy_kcal_per_mol": 124.3}
{"bond": "C-F", "radicals_formed": "N#Cc1n[c]ccn1 + fluorine atom, [F]", "bond_dissociation_enthalpy_kcal_per_mol": 126.0}